## Calculated bond dissociation enthalpies (isolated molecules, 298.15 K, machine-learned potential, ±2 kJ/mol)

### CN(C)c1cccnc1P(=O)(O)O

bond: radicals formed | bond dissociation enthalpy (kJ/mol)
O-P: CN(C)c1cccnc1[P](=O)O + hydroxyl radical, [OH] | 505
C-H: CN(C)c1c[c]cnc1P(=O)(O)O + hydrogen atom, [H] | 473
C-H: CN(C)c1[c]ccnc1P(=O)(O)O + hydrogen atom, [H] | 468
C-H: CN(C)c1cc[c]nc1P(=O)(O)O + hydrogen atom, [H] | 455
O-H: CN(C)c1cccnc1P([O])(=O)O + hydrogen atom, [H] | 449
C-N: C[N]C + O=P(O)(O)c1[c]cccn1 | 406
C-P: CN(C)c1[c]nccc1 + O=[P](O)O | 399
C-H: [CH2]N(C)c1cccnc1P(=O)(O)O + hydrogen atom, [H] | 387
C-N: methyl radical, [CH3] + C[N]c1cccnc1P(=O)(O)O | 294

### CSc1ccc(SC)o1

C-H: CSc1[c]cc(SC)o1 + hydrogen atom, [H] | 502
C-H: [CH2]Sc1ccc(SC)o1 + hydrogen atom, [H] | 400
C-S: C[S] + CSc1cc[c]o1 | 391
C-S: methyl radical, [CH3] + CSc1ccc([S])o1 | 243

### COc1ccc(C2C=CCC2)cc1

C-H: COc1ccc(C2[C]=CCC2)cc1 + hydrogen atom, [H] | 478
C-H: COc1ccc(C2C=[C]CC2)cc1 + hydrogen atom, [H] | 475
C-H: COc1c[c]c(C2C=CCC2)cc1 + hydrogen atom, [H] | 470
C-H: COc1[c]cc(C2C=CCC2)cc1 + hydrogen atom, [H] | 470
C-O: methoxy radical, C[O] + [c]1ccc(C2C=CCC2)cc1 | 425
C-H: [CH2]Oc1ccc(C2C=CCC2)cc1 + hydrogen atom, [H] | 408
C-H: COc1ccc(C2[CH]CC=C2)cc1 + hydrogen atom, [H] | 407
C-C: COc1cc[c]cc1 + [CH]1C=CCC1 | 369
C-H: COc1ccc(C2C=C[CH]C2)cc1 + hydrogen atom, [H] | 354
C-H: COc1ccc([C]2C=CCC2)cc1 + hydrogen atom, [H] | 317
C-O: methyl radical, [CH3] + [O]c1ccc(C2C=CCC2)cc1 | 265

### C=CC(SC=CCC#N)c1ccc(C#N)cc1

C-C: C=CC(SC=CCC#N)c1cc[c]cc1 + [C]#N | 559
C-H: C=CC(SC=CCC#N)c1c[c]c(C#N)cc1 + hydrogen atom, [H] | 479
C-H: C=CC(SC=CCC#N)c1[c]cc(C#N)cc1 + hydrogen atom, [H] | 474
C-H: [CH]=CC(SC=CCC#N)c1ccc(C#N)cc1 + hydrogen atom, [H] | 468
C-H: C=CC(SC=[C]CC#N)c1ccc(C#N)cc1 + hydrogen atom, [H] | 459
C-H: C=[C]C(SC=CCC#N)c1ccc(C#N)cc1 + hydrogen atom, [H] | 452
C-H: C=CC(S[C]=CCC#N)c1ccc(C#N)cc1 + hydrogen atom, [H] | 433
C-C: [CH2]C=CSC(C=C)c1ccc(C#N)cc1 + [C]#N | 430
C-C: [CH]=CSC(C=C)c1ccc(C#N)cc1 + [CH2]C#N | 392
C-S: C=CC([S])c1ccc(C#N)cc1 + [CH]=CCC#N | 368
C-C: C=C[CH]SC=CCC#N + N#Cc1cc[c]cc1 | 361
C-C: vinyl radical, [CH]=C + N#CCC=CS[CH]c1ccc(C#N)cc1 | 347
C-H: C=CC(SC=C[CH]C#N)c1ccc(C#N)cc1 + hydrogen atom, [H] | 325
C-H: C=C[C](SC=CCC#N)c1ccc(C#N)cc1 + hydrogen atom, [H] | 325
C-S: C=C[CH]c1ccc(C#N)cc1 + N#CCC=C[S] | 191

### CC#CCP(=O)(OC)OC

C-C: methyl radical, [CH3] + [C]#CCP(=O)(OC)OC | 528
C-C: [C]#CC + [CH2]P(=O)(OC)OC | 519
O-P: CC#CC[P](=O)OC + methoxy radical, C[O] | 460
C-H: [CH2]OP(=O)(CC#CC)OC + hydrogen atom, [H] | 418
C-H: [CH2]C#CCP(=O)(OC)OC + hydrogen atom, [H] | 381
C-O: CC#CCP([O])(=O)OC + methyl radical, [CH3] | 380
C-H: CC#C[CH]P(=O)(OC)OC + hydrogen atom, [H] | 372
C-P: [CH2]C#CC + CO[P](=O)OC | 333

### CC(C)(C)CC(C(=O)NCN)C1CC1

C-H: CC(C)(C)CC(C(=O)NCN)C1[CH]C1 + hydrogen atom, [H] | 454
N-H: CC(C)(C)CC(C(=O)[N]CN)C1CC1 + hydrogen atom, [H] | 453
C-H: CC(C)(C)CC([C]1CC1)C(=O)NCN + hydrogen atom, [H] | 440
C-H: [CH2]C(C)(C)CC(C(=O)NCN)C1CC1 + hydrogen atom, [H] | 425
N-H: CC(C)(C)CC(C(=O)NC[NH])C1CC1 + hydrogen atom, [H] | 424
C-H: CC(C)(C)[CH]C(C(=O)NCN)C1CC1 + hydrogen atom, [H] | 418
C-N: CC(C)(C)CC([C]=O)C1CC1 + [NH]CN | 406
C-N: CC(C)(C)CC(C([NH])=O)C1CC1 + [CH2]N | 384
C-H: CC(C)(C)CC(C(=O)N[CH]N)C1CC1 + hydrogen atom, [H] | 381
C-C: CC(C)(C)C[CH]C(=O)NCN + [CH]1CC1 | 378
C-H: CC(C)(C)C[C](C(=O)NCN)C1CC1 + hydrogen atom, [H] | 377
C-C: methyl radical, [CH3] + C[C](C)CC(C(=O)NCN)C1CC1 | 361
C-C: tert-butyl radical, C[C](C)C + [CH2]C(C(=O)NCN)C1CC1 | 358
C-C: CC(C)(C)C[CH]C1CC1 + NCN[C]=O | 348
C-N: [CH2]NC(=O)C(CC(C)(C)C)C1CC1 + amino radical, [NH2] | 344
C-C: [CH2]C(C)(C)C + NCNC(=O)[CH]C1CC1 | 332

### O=Cc1cc2cccc(Cl)c2[nH]1

C-H: O=Cc1[c]c2cccc(Cl)c2[nH]1 + hydrogen atom, [H] | 503
C-H: O=Cc1cc2cc[c]c(Cl)c2[nH]1 + hydrogen atom, [H] | 480
C-H: O=Cc1cc2[c]ccc(Cl)c2[nH]1 + hydrogen atom, [H] | 477
C-H: O=Cc1cc2c[c]cc(Cl)c2[nH]1 + hydrogen atom, [H] | 475
C-C: formyl radical, [CH]=O + Clc1cccc2c[c][nH]c12 | 453
C-Cl: O=Cc1cc2ccc[c]c2[nH]1 + chlorine atom, [Cl] | 411
N-H: O=CC1=Cc2cccc(Cl)c2[N]1 + hydrogen atom, [H] | 407
C-H: O=[C]c1cc2cccc(Cl)c2[nH]1 + hydrogen atom, [H] | 387

### CC(=O)NC1CCCC1=O

N-H: CC(=O)[N]C1CCCC1=O + hydrogen atom, [H] | 448
C-H: CC(=O)NC1[CH]CCC1=O + hydrogen atom, [H] | 419
C-H: CC(=O)NC1C[CH]CC1=O + hydrogen atom, [H] | 412
C-H: [CH2]C(=O)NC1CCCC1=O + hydrogen atom, [H] | 411
C-N: acetyl radical, C[C]=O + [NH]C1CCCC1=O | 405
C-H: CC(=O)NC1CC[CH]C1=O + hydrogen atom, [H] | 382
C-C: methyl radical, [CH3] + O=[C]NC1CCCC1=O | 373
C-N: CC([NH])=O + O=C1[CH]CCC1 | 372
C-H: CC(=O)N[C]1CCCC1=O + hydrogen atom, [H] | 335